Calculated bond strengths of SCSCS (isolated molecules, 298.15 K, machine-learned potential, ±0.4 kcal/mol)

| bond | radicals formed | bond dissociation enthalpy (kcal/mol) |
| --- | --- | --- |
| C-S | sulfanyl radical, [SH] + [CH2]SCS | 68.6 |
| C-S | [CH2]S + [S]CS | 68.7 |
| S-H | [S]CSCS + hydrogen atom, [H] | 87.1 |
| C-H | S[CH]SCS + hydrogen atom, [H] | 91.5 |